Electron affinities of radicals (calculated, isolated molecules, 298.15 K, from a machine-learned potential, ±0.5 kcal/mol):

radical,anion,electron affinity (kcal/mol)
CN=C(CC[O])c1ccc([N+](=O)[O-])cc1,CN=C(CC[O-])c1ccc([N+](=O)[O-])cc1,64.1
CC1CCCC(C(C)(C)C)[N]1,CC1CCCC(C(C)(C)C)[N-]1,23.7
FC(F)C1=NC=N[N]1,FC(F)c1ncn[n-]1,91.1